# Proton affinities (calculated, isolated molecules, 298.15 K, ±2 kJ/mol)

## N#CC1CCCCC1C#N

ion formed: atom, proton affinity (kJ/mol)
- N#CC1CCCCC1C#[NH+]: N, 788

## N#CC1CCCCC1C(N)=O

- N#CC1CCCCC1C(N)=[OH+]: O, 864